## Isomers, calculated (gas phase, 298.15 K)

### C5H10Si (±1.2 kJ/mol)

isomer,enthalpy above the lowest of these (kJ/mol)
C=C/C=C/C[SiH3],0.0
CCC=C=C[SiH3],47.6

### C9H19N3O3S (±3 kJ/mol)

isomer,enthalpy above the lowest of these (kJ/mol)
C[C@@]1(NO)CCC[C@H]2NCC[C@]21S(N)(=O)=O,0.0
NS(=O)(=O)[C@@H]1CC[C@@H]2CNCC[C@H](NO)[C@H]21,5.5
CO[C@@H](N)C[C@@H]1SC[C@H](CNO)N1C(C)=O,6.0

### C15H21NO (±3 kJ/mol)

isomer,enthalpy above the lowest of these (kJ/mol)
CC(C)(C)[C@@H]1CC(=O)N(Cc2ccccc2)C1,0.0
NC[C@@H]1C[C@H](Cc2ccccc2)CC[C@H]1C=O,65.7
CC(=O)[C@]12CCC[C@@]1(Cn1cccc1)CCC2,85.8
C=CCOc1cccc(CC2CCCCC2)n1,110.5
c1ccc(CCC[C@@]23NC[C@@H]2CCCO3)cc1,158.6

### C13H21BF2N2O4 (±1.3 kJ/mol)

isomer,enthalpy above the lowest of these (kJ/mol)
CCO[C@@H](C)[C@@](C)(c1ccc(C(F)F)cn1)[C@H](NO)B(O)O,0.0
CCO[C@@H](C)[C@](C)(c1ccc(C(F)F)cn1)[C@H](NO)B(O)O,4.1
CCO[C@@H](C)[C@@](C)(c1ccc(C(F)F)cn1)[C@@H](NO)B(O)O,9.9
CCO[C@@H](C)[C@](C)(c1ccc(C(F)F)cn1)[C@@H](NO)B(O)O,12.3

### C17H21NO4S (±1.4 kJ/mol)

isomer,enthalpy above the lowest of these (kJ/mol)
CC(=O)[C@@H]1Cc2cccc(/C=N/[C@@H]3CC[C@H](S(C)(=O)=O)O3)c2C1,0.0
CC(=O)[C@@H]1Cc2cccc(/C=N/[C@H]3CC[C@@H](S(C)(=O)=O)O3)c2C1,0.4
CC(=O)[C@@H]1Cc2cccc(/C=N/[C@@H]3CC[C@@H](S(C)(=O)=O)O3)c2C1,4.6
CC(=O)[C@@H]1Cc2cccc(/C=N\[C@@H]3CC[C@@H](S(C)(=O)=O)O3)c2C1,29.9

### C12H18BrN3O2Si (±1.2 kJ/mol)

isomer,enthalpy above the lowest of these (kJ/mol)
C[Si](C)(C)c1cnc(NC(=O)[C@@]2(Br)C[C@H]2O)c(N)c1,0.0
C[Si](C)(C)c1cnc(NC(=O)[C@@]2(Br)C[C@@H]2O)c(N)c1,7.7

### C8H16O2S (±0.9 kJ/mol)

isomer,enthalpy above the lowest of these (kJ/mol)
CS[C@@H]1COCO[C@H]1C(C)C,0.0
CS[C@@H]1COCO[C@@H]1C(C)C,3.3

### C10H11N3 (±1 kJ/mol)

isomer,enthalpy above the lowest of these (kJ/mol)
N#CC[C@@H]1N[C@@H]1c1ccc(N)cc1,0.0
N#CC[C@@H]1N[C@H]1c1ccc(N)cc1,3.2